Computed forces (±0.009 eV/Å), one bond to hydrogen stretched or pressed. Atoms in the order of the SMILES, hydrogens last

molecule                    bond    relaxed length (Å)  length (Å)  force on H, away from its neighbour (eV/Å)  energy above the relaxed shape (eV)
O=C1OC[C@H](C2CCC2)[C@H]1S  C4–H12  1.08                0.96        6.34                                        0.36